## Tautomers (computed, isolated molecules, 298.15 K, ±0.5 kcal/mol)

tautomer A: tautomer B; ΔH (A to B) (kcal/mol); ΔG (A to B) (kcal/mol); B at equilibrium (%)
COCC=CC(=O)CC(C)(C)C: COCC=CC(O)=CC(C)(C)C; 11.4; 12.4; <1